Isomers of C22H14 made of 5 fused benzene rings (from a machine-learned potential, ±0.013 eV), calculated:

SMILES: c1ccc2c(c1)ccc1cc3ccc4ccccc4c3cc12, c1ccc2cc3c(ccc4cc5ccccc5cc43)cc2c1, c1ccc2cc3cc4c(ccc5ccccc54)cc3cc2c1, c1ccc2cc3c(ccc4ccc5ccccc5c43)cc2c1
pairs of crowded hydrogens: 2, 1, 1, 1
thickness (Å): 0.0, 0.0, 0.0, 1.7
energy above the best (eV): 0.03, 0.22, 0.36, 0.39

* * *

Isomers of C24H14 made of 6 fused benzene rings (±1.3 kJ/mol):

| SMILES | pairs of crowded hydrogens | thickness (Å) | energy above the best (kJ/mol) |
| --- | --- | --- | --- |
| c1ccc2c(c1)cc1ccc3c4ccccc4cc4ccc2c1c43 | 2 | 0.0 | 26 |
| c1ccc2c(c1)ccc1c2cc2ccc3cccc4ccc1c2c34 | 2 | 0.0 | 8 |
| c1ccc2c(c1)cc1cccc3c4cccc5cccc(c54)c2c13 | 2 | 2.1 | 72 |
| c1ccc2cc3c(cc2c1)c1cccc2ccc4cccc3c4c21 | 2 | 0.0 | 10 |
| c1ccc2c(c1)cc1c3cccc4cccc(c5cccc2c51)c43 | 3 | 0.0 | 28 |
| c1ccc2c(c1)cc1ccc3cc4ccccc4c4ccc2c1c34 | 2 | 0.0 | 15 |
| c1ccc2cc3c(cc2c1)cc1ccc2cccc4ccc3c1c24 | 1 | 0.0 | 30 |
| c1ccc2c(c1)ccc1c3cccc4ccc5cccc(c21)c5c43 | 2 | 1.8 | 28 |
| c1cc2cccc3c4cc5cccc6cccc(c4cc(c1)c23)c65 | 2 | 0.0 | 72 |
| c1ccc2c(c1)cc1c3ccccc3c3cccc4ccc2c1c43 | 3 | 0.0 | 7 |
| c1ccc2c(c1)cc1ccc3cccc4c5ccccc5c2c1c34 | 2 | 1.8 | 36 |
| c1ccc2c(c1)ccc1cc3ccc4cccc5ccc(c12)c3c45 | 1 | 1.8 | 32 |
| c1ccc2c(c1)c1cccc3c4ccccc4c4cccc2c4c13 | 4 | 0.0 | 0 |

* * *

Isomers of C28H16 made of 7 fused benzene rings (machine-learned potential, ±0.013 eV):

| SMILES | pairs of crowded hydrogens | thickness (Å) | energy above the best (eV) |
| --- | --- | --- | --- |
| c1ccc2cc3c(ccc4c5cccc6ccc7cccc(c34)c7c65)cc2c1 | 2 | 2.1 | 0.43 |
| c1ccc2c(c1)cc1cc3ccccc3c3c4cccc5cccc(c54)c2c13 | 2 | 2.1 | 1.34 |
| c1ccc2cc3c(cc2c1)c1cccc2c4ccccc4c4cccc3c4c21 | 4 | 0.0 | 0.09 |
| c1ccc2c(c1)ccc1cc3c(cc12)c1cccc2ccc4cccc3c4c21 | 3 | 0.0 | 0.00 |
| c1ccc2c(c1)cc1c3ccccc3c3cc4ccccc4c4ccc2c1c43 | 4 | 0.0 | 0.09 |
| c1ccc2c(c1)ccc1cc3c4ccccc4c4cccc5ccc(c12)c3c54 | 3 | 1.8 | 0.26 |
| c1ccc2c(c1)ccc1c2cc2c3ccccc3c3cccc4ccc1c2c43 | 4 | 0.0 | 0.03 |
| c1ccc2c(c1)ccc1c2ccc2c3cccc4ccc5cccc(c12)c5c43 | 3 | 2.0 | 0.26 |
| c1cc2cccc3c4cc5cc6cccc7cccc(c5cc4cc(c1)c23)c76 | 2 | 0.0 | 1.02 |
| c1ccc2c(c1)cc1c3cccc4cccc(c5cc6ccccc6c2c15)c43 | 3 | 2.0 | 0.54 |
| c1ccc2cc3c(cc2c1)cc1c2cccc4cccc(c5cccc3c51)c42 | 3 | 0.0 | 0.40 |
| c1ccc2cc3c(ccc4cc5ccc6cccc7ccc(c43)c5c67)cc2c1 | 1 | 1.9 | 0.42 |

* * *

Isomers of C30H18 made of 7 fused benzene rings (±0.013 eV):

{"SMILES": "c1ccc2cc3c(ccc4c5cc6ccc7ccccc7c6cc5ccc34)cc2c1", "pairs of crowded hydrogens": "3", "thickness (Å)": "0.0", "energy above the best (eV)": "0.23"}
{"SMILES": "c1ccc2cc3c(cc2c1)c1ccccc1c1cc2c(ccc4ccccc42)cc31", "pairs of crowded hydrogens": "4", "thickness (Å)": "0.0", "energy above the best (eV)": "0.12"}
{"SMILES": "c1ccc2c(c1)ccc1ccc3c4ccc5ccc6ccccc6c5c4ccc3c12", "pairs of crowded hydrogens": "3", "thickness (Å)": "3.3", "energy above the best (eV)": "0.54"}
{"SMILES": "c1ccc2cc3c(ccc4c5ccccc5c5c6ccccc6ccc5c34)cc2c1", "pairs of crowded hydrogens": "3", "thickness (Å)": "3.0", "energy above the best (eV)": "0.71"}
{"SMILES": "c1ccc2c(c1)ccc1c2ccc2c3ccccc3c3c4ccccc4ccc3c12", "pairs of crowded hydrogens": "4", "thickness (Å)": "2.8", "energy above the best (eV)": "0.55"}
{"SMILES": "c1ccc2c(c1)ccc1cc3cc4cc5ccc6ccccc6c5cc4cc3cc12", "pairs of crowded hydrogens": "2", "thickness (Å)": "0.0", "energy above the best (eV)": "0.51"}
{"SMILES": "c1ccc2cc3c(ccc4ccc5c6ccc7ccccc7c6ccc5c43)cc2c1", "pairs of crowded hydrogens": "3", "thickness (Å)": "2.0", "energy above the best (eV)": "0.39"}
{"SMILES": "c1ccc2c(c1)ccc1cc3c(ccc4c3ccc3ccc5ccccc5c34)cc12", "pairs of crowded hydrogens": "3", "thickness (Å)": "2.0", "energy above the best (eV)": "0.31"}
{"SMILES": "c1ccc2cc3c(cc2c1)c1cc2ccccc2cc1c1c2ccccc2ccc31", "pairs of crowded hydrogens": "3", "thickness (Å)": "2.3", "energy above the best (eV)": "0.46"}
{"SMILES": "c1ccc2c(c1)ccc1ccc3cc4ccc5ccc6ccccc6c5c4cc3c12", "pairs of crowded hydrogens": "4", "thickness (Å)": "3.8", "energy above the best (eV)": "0.55"}
{"SMILES": "c1ccc2c(c1)ccc1cc3c(ccc4ccc5c6ccccc6ccc5c43)cc12", "pairs of crowded hydrogens": "3", "thickness (Å)": "2.1", "energy above the best (eV)": "0.29"}
{"SMILES": "c1ccc2cc3c(ccc4ccc5cc6ccc7ccccc7c6cc5c43)cc2c1", "pairs of crowded hydrogens": "4", "thickness (Å)": "2.4", "energy above the best (eV)": "0.44"}
{"SMILES": "c1ccc2cc3c(ccc4c3ccc3c5ccccc5c5ccccc5c43)cc2c1", "pairs of crowded hydrogens": "4", "thickness (Å)": "2.3", "energy above the best (eV)": "0.40"}
{"SMILES": "c1ccc2cc3c(ccc4cc5cc6c(ccc7ccccc76)cc5cc43)cc2c1", "pairs of crowded hydrogens": "2", "thickness (Å)": "0.0", "energy above the best (eV)": "0.33"}
{"SMILES": "c1ccc2cc3c(cc2c1)c1ccccc1c1c2ccccc2c2ccccc2c31", "pairs of crowded hydrogens": "4", "thickness (Å)": "4.4", "energy above the best (eV)": "0.53"}
{"SMILES": "c1ccc2c(c1)ccc1cc3ccc4c(ccc5c6ccccc6ccc54)c3cc12", "pairs of crowded hydrogens": "4", "thickness (Å)": "0.0", "energy above the best (eV)": "0.07"}
{"SMILES": "c1ccc2cc3cc4c(ccc5ccc6c7ccccc7ccc6c54)cc3cc2c1", "pairs of crowded hydrogens": "2", "thickness (Å)": "2.2", "energy above the best (eV)": "0.63"}
{"SMILES": "c1ccc2c(c1)ccc1cc3ccc4c(ccc5ccc6ccccc6c54)c3cc12", "pairs of crowded hydrogens": "3", "thickness (Å)": "2.1", "energy above the best (eV)": "0.32"}
{"SMILES": "c1ccc2cc3cc4c(ccc5c4ccc4ccc6ccccc6c45)cc3cc2c1", "pairs of crowded hydrogens": "2", "thickness (Å)": "2.1", "energy above the best (eV)": "0.66"}
{"SMILES": "c1ccc2c(c1)ccc1cc3c4ccccc4c4c5ccccc5ccc4c3cc12", "pairs of crowded hydrogens": "4", "thickness (Å)": "2.2", "energy above the best (eV)": "0.30"}